Calculated isomers (isolated molecules, 298.15 K, machine-learned potential, ±1.4 kJ/mol):

C7H6O3:

isomer: ΔH relative to the lowest isomer listed (kJ/mol)
[O-]/[O+]=C\Oc1ccccc1: 412
O=Cc1ccc(OO)cc1: 239
C#CCC(=O)C(=O)CC=O: 205
C#CCC(=O)/C=C(\O)C=O: 187
O=C(O)c1occ2c1CC2: 133
CC(=O)c1cc(=O)cco1: 41
O=C(O)/C=C/c1ccco1: 0
C=CCC1=CC(=O)OC1=O: 0

C10H12O3:

C#CC[C@H]1CC[C@@H](C(=O)OC)C1=O: 3
C#CC[C@H]1CC[C@H](C(=O)OC)C1=O: 0